Conformers, computed (gas phase, atoms numbered as in the SMILES, hydrogens last, ±0.4 kJ/mol)

CO[C@](O)(F)CCC(=O)O

| conformer | shape | energy above the lowest (kJ/mol) |
| --- | --- | --- |
| 1 | C1-O2-C3-O4 176°; O2-C3-O4-H14 -40°; O2-C3-C6-C7 -57°; C3-C6-C7-C8 176°; C6-C7-C8-O9 -5° | 0.00 |
| 2 | C1-O2-C3-O4 48°; O2-C3-O4-H14 53°; O2-C3-C6-C7 -83°; C3-C6-C7-C8 47°; C6-C7-C8-O9 -87°; hydrogen bond O4-H···O9 1.98 Å | 1.28 |
| 3 | C1-O2-C3-O4 168°; O2-C3-O4-H14 -43°; O2-C3-C6-C7 170°; C3-C6-C7-C8 -85°; C6-C7-C8-O9 -28° | 4.14 |
| 4 | C1-O2-C3-O4 -68°; O2-C3-O4-H14 -52°; O2-C3-C6-C7 172°; C3-C6-C7-C8 180°; C6-C7-C8-O9 -1° | 6.70 |
| 5 | C1-O2-C3-O4 61°; O2-C3-O4-H14 60°; O2-C3-C6-C7 51°; C3-C6-C7-C8 -82°; C6-C7-C8-O9 -37° | 8.14 |

CO[C@](O)(F)COC(F)(F)F

| conformer | shape | energy above the lowest (kJ/mol) |
| --- | --- | --- |
| 1 | C1-O2-C3-O4 -178°; O2-C3-O4-H15 -31°; O2-C3-C6-O7 -51°; C3-C6-O7-C8 -178°; C6-O7-C8-F9 -60° | 0.00 |
| 2 | C1-O2-C3-O4 53°; O2-C3-O4-H15 73°; O2-C3-C6-O7 -74°; C3-C6-O7-C8 179°; C6-O7-C8-F9 179° | 0.03 |
| 3 | C1-O2-C3-O4 58°; O2-C3-O4-H15 -156°; O2-C3-C6-O7 61°; C3-C6-O7-C8 -178°; C6-O7-C8-F9 -180° | 5.02 |
| 4 | C1-O2-C3-O4 50°; O2-C3-O4-H15 80°; O2-C3-C6-O7 -82°; C3-C6-O7-C8 87°; C6-O7-C8-F9 -87°; hydrogen bond O4-H···O7 2.27 Å | 6.59 |
| 5 | C1-O2-C3-O4 68°; O2-C3-O4-H15 39°; O2-C3-C6-O7 60°; C3-C6-O7-C8 178°; C6-O7-C8-F9 59° | 9.80 |

CO[C@](O)(F)CP(C)C

| conformer | shape | energy above the lowest (kJ/mol) |
| --- | --- | --- |
| 1 | C1-O2-C3-O4 51°; O2-C3-O4-H13 172°; O2-C3-C6-P7 180°; C3-C6-P7-C8 166° | 0.00 |
| 2 | C1-O2-C3-O4 54°; O2-C3-O4-H13 76°; O2-C3-C6-P7 -67°; C3-C6-P7-C8 92° | 2.62 |
| 3 | C1-O2-C3-O4 179°; O2-C3-O4-H13 -41°; O2-C3-C6-P7 -45°; C3-C6-P7-C8 -175° | 6.38 |